Bond lengths and angles (computed, gas phase, atoms numbered as in the SMILES, hydrogens last):

**CC(=O)Nc1ccc2cc(OC(C)=O)oc2c1**

| bond | length (Å) |
| --- | --- |
| C1-C2 | 1.511 |
| C2=O3 | 1.215 |
| C2-N4 | 1.369 |
| N4-C5 | 1.407 |
| C5:C6 | 1.408 |
| C6:C7 | 1.384 |
| C7:C8 | 1.396 |
| C8:C9 | 1.443 |
| C9:C10 | 1.352 |
| C10-O11 | 1.352 |
| O11-C12 | 1.370 |
| C12-C13 | 1.496 |
| C12=O14 | 1.196 |
| C10:O15 | 1.358 |
| O15:C16 | 1.369 |
| C16:C17 | 1.383 |
| C17:C5 | 1.393 |
| C16:C8 | 1.394 |

| angle | value (degrees) |
| --- | --- |
| C1-C2-O3 | 122.3 |
| C1-C2-N4 | 113.8 |
| O3-C2-N4 | 123.9 |
| C2-N4-C5 | 128.6 |
| N4-C5-C6 | 116.4 |
| N4-C5-C17 | 122.7 |
| C6-C5-C17 | 120.9 |
| C5-C6-C7 | 121.9 |
| C6-C7-C8 | 118.4 |
| C7-C8-C9 | 135.7 |
| C7-C8-C16 | 118.0 |
| C9-C8-C16 | 106.3 |
| C8-C9-C10 | 104.3 |
| C9-C10-O11 | 136.3 |

**O=C(/C=C/OC(F)(F)F)OC[N+](=O)[O-]**

| bond | length (Å) |
| --- | --- |
| O1=C2 | 1.201 |
| C2-C3 | 1.464 |
| C3=C4 | 1.330 |
| C4-O5 | 1.365 |
| O5-C6 | 1.360 |
| C6-F7 | 1.328 |
| C6-F8 | 1.313 |
| C6-F9 | 1.329 |
| C2-O10 | 1.369 |
| O10-C11 | 1.386 |
| C11-N12 | 1.513 |
| N12=O13 | 1.219 |
| N12-O14 | 1.213 |

| angle | value (degrees) |
| --- | --- |
| O1-C2-C3 | 127.1 |
| O1-C2-O10 | 122.8 |
| C3-C2-O10 | 110.1 |
| C2-C3-C4 | 117.9 |
| C3-C4-O5 | 119.9 |
| C4-O5-C6 | 115.6 |
| O5-C6-F7 | 111.7 |
| O5-C6-F8 | 107.5 |
| O5-C6-F9 | 111.6 |
| F7-C6-F8 | 109.3 |
| F7-C6-F9 | 107.5 |
| F8-C6-F9 | 109.2 |
| C2-O10-C11 | 114.6 |
| O10-C11-N12 | 111.0 |

**CN(CC(=O)O)C(=O)CC=O**

| bond | length (Å) |
| --- | --- |
| C1-N2 | 1.454 |
| N2-C3 | 1.439 |
| C3-C4 | 1.515 |
| C4=O5 | 1.200 |
| C4-O6 | 1.344 |
| N2-C7 | 1.366 |
| C7=O8 | 1.219 |
| C7-C9 | 1.518 |
| C9-C10 | 1.512 |
| C10=O11 | 1.206 |

| angle | value (degrees) |
| --- | --- |
| C1-N2-C3 | 116.1 |
| C1-N2-C7 | 124.2 |
| C3-N2-C7 | 115.4 |
| N2-C3-C4 | 111.4 |
| C3-C4-O5 | 125.3 |
| C3-C4-O6 | 110.9 |
| O5-C4-O6 | 123.8 |
| N2-C7-O8 | 121.7 |
| N2-C7-C9 | 117.5 |
| O8-C7-C9 | 120.8 |
| C7-C9-C10 | 109.7 |
| C9-C10-O11 | 123.6 |

**COC(=O)CC=C=O**

| bond | length (Å) |
| --- | --- |
| C1-O2 | 1.433 |
| O2-C3 | 1.341 |
| C3=O4 | 1.202 |
| C3-C5 | 1.511 |
| C5-C6 | 1.499 |
| C6=C7 | 1.313 |
| C7=O8 | 1.163 |

| angle | value (degrees) |
| --- | --- |
| C1-O2-C3 | 114.4 |
| O2-C3-O4 | 123.9 |
| O2-C3-C5 | 110.5 |
| O4-C3-C5 | 125.6 |
| C3-C5-C6 | 111.9 |
| C5-C6-C7 | 122.1 |
| C6-C7-O8 | 179.6 |

**CCC(C)=[N+]=[N-]**

| bond | length (Å) |
| --- | --- |
| C1-C2 | 1.521 |
| C2-C3 | 1.503 |
| C3-C4 | 1.497 |
| C3=N5 | 1.291 |
| N5=N6 | 1.148 |

| angle | value (degrees) |
| --- | --- |
| C1-C2-C3 | 114.0 |
| C2-C3-C4 | 122.0 |
| C2-C3-N5 | 119.2 |
| C4-C3-N5 | 118.8 |
| C3-N5-N6 | 179.7 |

**CC(=O)Nc1ccnc(CO)c1**

| bond | length (Å) |
| --- | --- |
| C1-C2 | 1.509 |
| C2=O3 | 1.212 |
| C2-N4 | 1.378 |
| N4-C5 | 1.396 |
| C5:C6 | 1.401 |
| C6:C7 | 1.378 |
| C7:N8 | 1.340 |
| N8:C9 | 1.329 |
| C9-C10 | 1.511 |
| C10-O11 | 1.402 |
| C9:C12 | 1.395 |
| C12:C5 | 1.388 |

| angle | value (degrees) |
| --- | --- |
| C1-C2-O3 | 122.8 |
| C1-C2-N4 | 113.7 |
| O3-C2-N4 | 123.5 |
| C2-N4-C5 | 128.3 |
| N4-C5-C6 | 117.5 |
| N4-C5-C12 | 124.2 |
| C6-C5-C12 | 118.3 |
| C5-C6-C7 | 118.9 |
| C6-C7-N8 | 123.5 |
| C7-N8-C9 | 117.2 |
| N8-C9-C10 | 115.7 |
| N8-C9-C12 | 124.1 |
| C10-C9-C12 | 120.2 |
| C9-C10-O11 | 112.1 |